**Bonds broken and formed (computed, gas phase, 298.15 K, bond dissociation enthalpies in kJ/mol, ±2 kJ/mol)**

Cc1cncc(Cl)c1 + hydrogen chloride (Cl) → Clc1cncc(Cl)c1 + methane (C); broken C-C in Cc1cncc(Cl)c1 435.5, Cl-H in hydrogen chloride (Cl) 431.1; formed C-Cl in Clc1cncc(Cl)c1 400.9, C-H in methane (C) 438.0; ΔH 866.6 - 838.9 = 27.7 kJ/mol

Cc1cncc(N)c1 + water (O) → methanol (CO) + 3-aminopyridine (Nc1cccnc1); broken C-C in Cc1cncc(N)c1 432.8, O-H in water (O) 496.4; formed C-O in methanol (CO) 384.1, C-H in 3-aminopyridine (Nc1cccnc1) 471.7; ΔH 929.2 - 855.8 = 73.4 kJ/mol